Reaction enthalpies from bond strengths, computed (gas phase, 298.15 K, bond dissociation enthalpies in kJ/mol, machine-learned potential, ±1.8 kJ/mol)

O=NCCBr + CCl → CN=O + ClCCBr
Broken: N-C in O=NCCBr 151.9, C-Cl in CCl 349.7
Formed: N-C in CN=O 165.8, C-Cl in ClCCBr 343.0
ΔH = 501.6 - 508.8 = -7.2 kJ/mol